Enthalpies of isomers (computed, isolated molecules, 298.15 K):

C15H20N2O4S (±0.3 kcal/mol):

| isomer | enthalpy above the lowest of these (kcal/mol) |
| --- | --- |
| COC(=O)c1ncccc1O[C@@]12C[C@@H](NO)CC[C@H]1CCS2 | 0.0 |
| COC(=O)c1ncccc1O[C@@]12C[C@H](NO)CC[C@H]1CCS2 | 0.5 |
| COC(=O)c1ncccc1O[C@@]12C[C@@H](NO)CC[C@@H]1CCS2 | 0.9 |
| COC(=O)c1ncccc1O[C@@]12C[C@H](NO)CC[C@@H]1CCS2 | 1.9 |

C6H7N11O3 (±0.9 kcal/mol):

| isomer | enthalpy above the lowest of these (kcal/mol) |
| --- | --- |
| N#Cn1c(Nc2[nH]nnc2[N+](=O)[O-])nnc1N[C@@H](N)O | 0.0 |
| N#CCN[C@@H](O)[C@H](c1nnn[nH]1)n1nnnc1[N+](=O)[O-] | 37.4 |